**Calculated conformers (gas phase, atoms numbered as in the SMILES, hydrogens last, ±0.4 kJ/mol)**

**N/C=C\N**

conformer: shape, relative energy (kJ/mol)
1: H5-N1-C2-C3 -165°; C2-C3-N4-H9 -164°, 0.0
2: H5-N1-C2-C3 148°; C2-C3-N4-H9 -22°, 7.2

**N/C=C/O**

1: H5-N1-C2-C3 -7°; C2-C3-O4-H9 1°, 0.0
2: H5-N1-C2-C3 11°; C2-C3-O4-H9 -170°, 3.3